Conformers (computed, isolated molecules, atoms numbered as in the SMILES, hydrogens last, machine-learned potential, ±0.004 eV):

**COc1ccc(C2=C[C@@H](c3cccs3)C2)cc1**

| conformer | shape | ΔE (eV) |
| --- | --- | --- |
| 1 | C1-O2-C3-C4 -1°; C5-C6-C7-C8 179°; C8-C9-C10-C11 -148° | 0.000 |
| 2 | C1-O2-C3-C4 0°; C5-C6-C7-C8 3°; C8-C9-C10-C11 -148° | 0.008 |
| 3 | C1-O2-C3-C4 -1°; C5-C6-C7-C8 -180°; C8-C9-C10-C11 15° | 0.013 |
| 4 | C1-O2-C3-C4 180°; C5-C6-C7-C8 179°; C8-C9-C10-C11 12° | 0.022 |
| 5 | C1-O2-C3-C4 -180°; C5-C6-C7-C8 1°; C8-C9-C10-C11 153° | 0.069 |

**COc1ccc(C2=C[C@@H](c3ccncc3)C2)cc1**

| conformer | shape | ΔE (eV) |
| --- | --- | --- |
| 1 | C1-O2-C3-C4 -1°; C5-C6-C7-C8 -178°; C8-C9-C10-C11 -143° | 0.000 |
| 2 | C1-O2-C3-C4 -1°; C5-C6-C7-C8 -177°; C8-C9-C10-C11 -139° | 0.000 |
| 3 | C1-O2-C3-C4 -179°; C5-C6-C7-C8 -177°; C8-C9-C10-C11 -145° | 0.008 |

**CP(C)C1=C[C@@H](B(O)O)C1**

| conformer | shape | ΔE (eV) |
| --- | --- | --- |
| 1 | C1-P2-C4-C5 -16°; C5-C6-B7-O8 31°; C6-B7-O8-H19 -4°; C6-B7-O9-H20 -178° | 0.000 |
| 2 | C1-P2-C4-C5 131°; C5-C6-B7-O8 -153°; C6-B7-O8-H19 -178°; C6-B7-O9-H20 -4° | 0.002 |
| 3 | C1-P2-C4-C5 -16°; C5-C6-B7-O8 92°; C6-B7-O8-H19 -177°; C6-B7-O9-H20 -3° | 0.052 |

**CP(C)C1=C[C@@H](C=O)C1**

| conformer | shape | ΔE (eV) |
| --- | --- | --- |
| 1 | C1-P2-C4-C5 18°; C5-C6-C7-O8 -127° | 0.000 |
| 2 | C1-P2-C4-C5 -122°; C5-C6-C7-O8 -128° | 0.002 |
| 3 | C1-P2-C4-C5 -123°; C5-C6-C7-O8 106° | 0.025 |

**CP(C)C1=C[C@@H](N)C1**

| conformer | shape | ΔE (eV) |
| --- | --- | --- |
| 1 | C1-P2-C4-C5 -123°; C5-C6-N7-H17 174° | 0.000 |
| 2 | C1-P2-C4-C5 18°; C5-C6-N7-H17 173° | 0.013 |
| 3 | C1-P2-C4-C5 -22°; C5-C6-N7-H17 176° | 0.064 |
| 4 | C1-P2-C4-C5 19°; C5-C6-N7-H17 175° | 0.081 |

**CP(C)C1=C[C@@H](O)C1**

| conformer | shape | ΔE (eV) |
| --- | --- | --- |
| 1 | C1-P2-C4-C5 -124°; C5-C6-O7-H17 44° | 0.000 |
| 2 | C1-P2-C4-C5 20°; C5-C6-O7-H17 44° | 0.013 |
| 3 | C1-P2-C4-C5 -22°; C5-C6-O7-H17 -177° | 0.041 |
| 4 | C1-P2-C4-C5 19°; C5-C6-O7-H17 -178° | 0.063 |